**Computed deprotonation enthalpies (isolated molecules, 298.15 K, ±2 kJ/mol)**

Cc1ccn(C(N)=O)c1:

| ion formed | atom | deprotonation enthalpy (kJ/mol) |
| --- | --- | --- |
| Cc1ccn(C([NH-])=O)c1 | N | 1453 |

CSCC(=O)N(C)CCl:

| ion formed | atom | deprotonation enthalpy (kJ/mol) |
| --- | --- | --- |
| CS[CH-]C(=O)N(C)CCl | C | 1483 |

OCc1cccc2cc(C3CC3)[nH]c12:

| ion formed | atom | deprotonation enthalpy (kJ/mol) |
| --- | --- | --- |
| OCc1cccc2cc(C3CC3)[n-]c12 | N | 1425 |